Calculated forces (meV/Å, ±9) and positions (Å), distorted molecules. Atoms in the order of the SMILES, hydrogens last

O=C(C[C@H]1CO1)NCS:

Energy above the relaxed shape: 328 meV

atom Fx Fy Fz x y z
O1 -760 2882 -533 1.277 -1.710 0.080
C2 806 -2741 1566 0.932 -0.519 -0.206
C3 -1222 2582 115 0.626 -0.119 -1.592
C4 2313 -1306 -1436 -0.779 0.552 -1.774
C5 -1819 -726 1492 -1.845 0.343 -0.864
O6 75 1080 627 -1.136 1.581 -0.910
N7 396 -206 625 0.822 0.453 0.745
C8 -1191 329 -610 1.003 0.071 2.156
S9 158 -350 -155 -0.428 -0.878 2.801
H10 190 -5 45 1.330 0.650 -1.913
H11 7 -1401 -878 0.731 -0.926 -2.244
H12 -126 -20 -106 -0.989 0.756 -2.815
H13 -178 329 -732 -1.671 -0.231 0.069
H14 513 -104 161 -2.888 0.417 -1.199
H15 314 -576 146 0.292 1.298 0.506
H16 164 -145 -373 1.049 0.957 2.798
H17 445 -18 -156 1.862 -0.558 2.279
H18 -85 398 201 -0.127 -2.010 2.117

CC(C)(C)C[C@H](N)O:

Energy above the relaxed shape: 2802 meV

atom Fx Fy Fz x y z
C1 -2942 765 4139 -0.046 -1.803 -0.304
C2 -455 -1954 776 -0.328 -0.312 -0.714
C3 5105 0 -604 -1.643 -0.268 -1.597
C4 -3074 4697 -5672 0.873 0.040 -1.445
C5 3155 -3455 3889 -0.529 0.659 0.425
C6 2782 377 -3603 0.701 1.103 1.346
N7 1837 2848 2347 1.344 -0.128 1.875
O8 -1807 -2554 -337 0.397 2.166 2.273
H9 3137 225 -1503 -1.129 -2.099 0.320
H10 -1445 174 -1062 0.843 -1.898 0.413
H11 -19 -429 -954 0.063 -2.475 -1.114
H12 -3330 -666 2268 -2.417 -0.507 -1.021
H13 -32 -207 -584 -1.537 -1.004 -2.370
H14 -612 1099 -700 -1.649 0.712 -1.984
H15 3785 -538 2364 1.782 -0.022 -1.067
H16 367 -836 -723 0.839 -0.482 -2.375
H17 139 -2378 1539 0.802 1.184 -1.939
H18 -2272 4647 -1919 -0.933 1.469 0.071
H19 -930 -367 309 -1.182 0.234 1.165
H20 -1960 -1215 1500 1.551 1.609 0.651
H21 -1955 -1415 -1907 2.117 0.292 2.567
H22 -234 -134 -6 0.706 -0.587 2.517
H23 760 1315 442 -0.454 1.767 2.586

NC(=O)C1=C[C@H]1CF:

Energy above the relaxed shape: 3210 meV

atom Fx Fy Fz x y z
N1 -1515 -1118 4172 0.981 1.511 1.125
C2 3068 8864 1220 0.092 0.450 1.757
O3 -429 -2160 114 -0.332 0.799 2.844
C4 -4976 -9635 -4664 -0.216 -0.441 0.798
C5 9817 9583 545 -1.006 -1.616 0.392
C6 241 2927 350 0.024 -1.135 -0.590
C7 5709 222 921 -0.372 -0.288 -1.799
F8 -2006 -2760 366 0.589 0.969 -1.891
H9 753 -93 -2577 1.221 1.438 0.201
H10 -590 -1702 -884 1.212 2.380 1.671
H11 -6276 -4667 1168 -1.764 -2.143 0.528
H12 361 -1229 28 1.028 -1.477 -0.709
H13 -4225 2071 258 -1.275 0.072 -1.655
H14 65 -304 -1017 -0.202 -0.787 -2.713